## Computed geometry (isolated molecules, Å, at the energy minimum)

18
C6H8O3S
H 0.39 -0.46 4.00
C 0.39 0.22 -0.39
C -0.85 1.23 -2.28
C 0.49 -0.05 1.92
H 2.18 -0.33 -1.58
S -1.95 1.31 -3.63
C -0.19 -0.66 3.11
C -0.61 0.17 -1.50
H -0.35 2.17 -2.10
H -1.12 -0.77 -1.65
H -2.37 0.04 -3.58
O 1.55 0.53 1.93
H 0.79 1.23 -0.26
C 1.56 -0.70 -0.74
O 1.78 -1.74 -0.20
H -1.19 -0.24 3.21
O -0.24 -0.23 0.80
H -0.28 -1.73 2.95
SMILES: CC(=O)O[C@@H](C=O)/C=C/S

18
C6H8O3S
O -0.90 2.22 0.14
C 0.31 -0.05 -0.29
C -1.06 1.36 0.96
O -0.55 0.11 0.82
H 0.53 -2.36 -3.92
C 1.62 0.68 -0.06
H 2.31 0.66 -0.93
C -1.82 1.48 2.25
H -1.11 1.43 3.07
H 0.99 -3.17 -1.67
S 0.72 -1.28 -3.17
O 1.93 1.20 0.98
H -0.15 0.36 -1.20
C 0.77 -2.12 -1.63
C 0.58 -1.51 -0.45
H 0.68 -2.08 0.46
H -2.34 2.43 2.27
H -2.51 0.65 2.36
SMILES: CC(=O)O[C@@H](C=O)/C=C\S

43
C16H24N2O
H -1.50 -2.96 3.04
C 1.37 -0.09 1.33
C -1.59 -2.56 2.03
C -2.14 -1.13 1.97
H -2.45 -1.00 -0.14
H 3.92 -1.47 -1.40
H -0.61 -2.11 -0.63
C -1.69 -0.69 0.58
H 0.26 -0.29 -1.98
H -3.39 2.03 -1.69
C -1.26 1.77 -1.90
H -2.45 3.16 -0.71
C 1.94 -1.60 -0.57
H -3.22 -1.07 2.11
H -1.66 -0.52 2.74
H 3.70 0.92 -2.16
H -2.56 1.17 0.11
H 0.38 -2.12 2.06
H 0.58 0.18 2.02
H 2.02 -0.80 1.83
H 3.64 -0.37 -0.07
C -1.56 0.83 0.35
H 1.54 -2.11 -1.46
N -0.28 -2.50 1.39
H -2.23 -3.24 1.46
C 0.48 0.30 -1.09
H 1.38 1.88 -2.22
H 2.52 -0.14 -2.90
C -2.49 2.63 -1.66
C 0.84 -0.71 0.02
C 2.83 0.31 -1.95
C 3.18 -0.80 -0.97
C -0.42 -1.54 0.28
H -2.53 3.34 -2.48
N -0.73 1.10 -0.82
C -1.18 1.65 1.52
C 1.68 1.18 -1.45
C -0.96 2.40 2.44
H 1.99 1.77 -0.58
H 1.96 0.81 1.15
H 2.19 -2.38 0.15
O -0.76 1.70 -3.01
H -0.73 3.04 3.26
SMILES: C#C[C@@H]1[C@@H]2CCN[C@@H]2[C@@]2(C)CCCC[C@@H]2N1C(C)=O

43
C16H24N2O
H 1.22 -1.50 0.51
H -3.03 -0.05 -1.49
H -1.98 -1.11 -2.44
O -0.41 2.28 2.63
C 1.80 -2.34 -2.17
H 2.28 0.82 3.03
C 0.31 -0.82 -1.29
H -0.77 -1.59 1.11
H 2.05 -3.39 -2.09
N 0.42 0.95 0.94
H -1.72 0.63 -2.45
H -1.73 -2.35 -0.15
H -0.51 1.71 -0.76
H -2.79 1.54 -0.14
H -1.97 2.42 1.12
C -2.08 1.45 0.68
H 2.03 -2.02 -3.19
C 2.12 1.55 -0.69
H 3.15 -0.68 -1.68
H 1.75 2.38 3.66
H 2.62 2.30 2.12
C -2.80 -0.93 1.07
H -3.55 0.80 2.11
C -1.01 -0.39 -0.67
C 2.48 2.39 -1.48
C 1.47 -0.83 -0.32
C 2.59 -1.45 -1.16
C -2.61 0.44 1.69
H 0.55 -0.09 -2.08
C -0.77 0.99 0.03
C -1.54 -1.40 0.36
H 2.44 0.47 1.04
H 3.29 -2.03 -0.56
C 1.67 0.55 0.29
C 1.89 1.80 2.76
C -2.00 -0.21 -1.82
H -3.08 -1.66 1.83
H -1.90 0.37 2.52
H 2.80 3.14 -2.17
C 0.53 1.71 2.10
H -3.64 -0.90 0.36
N 0.36 -2.14 -1.93
H 0.06 -2.82 -1.25
SMILES: C#C[C@@H]1[C@@H]2CCN[C@H]2[C@@]2(C)CCCC[C@H]2N1C(C)=O

14
C3H8O2S
C -1.34 0.12 1.26
H 2.32 0.48 -1.18
H 2.55 -1.25 -0.89
C 1.92 -0.39 -0.69
H 1.86 -0.23 0.38
H -0.05 1.60 -1.34
H -0.37 -1.50 0.95
S 0.28 -0.78 -1.34
H -2.20 -0.22 0.67
O -0.59 1.04 0.50
H -1.57 0.67 -1.29
O -0.59 -0.96 1.72
C -0.56 0.76 -0.88
H -1.68 0.66 2.14
SMILES: CSCOCO

25
C6H16NOP
H 0.13 -0.08 -2.23
C -0.12 -2.06 -0.32
H -1.90 -1.32 -1.33
O 1.82 0.45 0.23
H 1.81 3.26 -0.77
H -0.72 1.15 1.60
H 0.95 -0.93 1.75
C 1.18 2.59 -1.36
H 0.47 -3.33 1.29
C -0.21 -2.49 1.14
H -1.21 0.95 -1.75
H -0.30 -2.93 -0.96
H -1.22 -2.85 1.36
H 1.77 2.21 -2.19
C -0.45 0.26 -1.37
N 0.06 -1.35 2.01
H 0.21 2.65 1.52
H -1.23 2.46 0.51
H 0.13 -1.65 2.97
H 0.33 3.14 -1.75
P 0.67 1.21 -0.32
H 0.90 -1.73 -0.51
H -1.60 -0.59 0.24
C -1.11 -0.94 -0.68
C -0.38 1.94 0.94
SMILES: CP(C)(=O)CCCCN